## Reaction thermochemistry (computed, gas phase, 298.15 K, from a machine-learned potential, ±0.5 kcal/mol)

{"reaction": "CSCCBr + ClCl (chlorine) = ClCSCCBr + Cl (hydrogen chloride)", "delta_h_kcal_per_mol": -27.0, "delta_g_kcal_per_mol": -26.2}
{"reaction": "CSCCBr + N (ammonia) = CSCCN + Br (hydrogen bromide)", "delta_h_kcal_per_mol": 4.9, "delta_g_kcal_per_mol": 5.9}
{"reaction": "CSCCBr + Cl (hydrogen chloride) = CSCCCl + Br (hydrogen bromide)", "delta_h_kcal_per_mol": 2.3, "delta_g_kcal_per_mol": 2.3}
{"reaction": "C[Si](C)(C)CCBr + Cl (hydrogen chloride) = C[Si](C)(C)CCCl + Br (hydrogen bromide)", "delta_h_kcal_per_mol": 2.3, "delta_g_kcal_per_mol": 2.3}
{"reaction": "C[Si](C)(C)CCBr + N (ammonia) = C[Si](C)(C)CCN + Br (hydrogen bromide)", "delta_h_kcal_per_mol": 6.2, "delta_g_kcal_per_mol": 7.4}
{"reaction": "C[Si](C)(C)CCBr = C=C[Si](C)(C)C + Br (hydrogen bromide)", "delta_h_kcal_per_mol": 17.9, "delta_g_kcal_per_mol": 7.8}
{"reaction": "C[Si](C)(C)CCBr + ClCl (chlorine) = C[Si](C)(CCl)CCBr + Cl (hydrogen chloride)", "delta_h_kcal_per_mol": -25.4, "delta_g_kcal_per_mol": -24.6}
{"reaction": "N#CC(Br)CO + O (water) = NC(=O)C(Br)CO", "delta_h_kcal_per_mol": -23.6, "delta_g_kcal_per_mol": -11.8}
{"reaction": "N#CC(Br)CO + ClCl (chlorine) = N#CC(Br)C(O)Cl + Cl (hydrogen chloride)", "delta_h_kcal_per_mol": -28.8, "delta_g_kcal_per_mol": -28.3}
{"reaction": "N#CC(Br)CO + Cl (hydrogen chloride) = N#CC(Cl)CO + Br (hydrogen bromide)", "delta_h_kcal_per_mol": 2.5, "delta_g_kcal_per_mol": 2.5}
{"reaction": "N#CC(Br)CO = C=C(Br)C#N + O (water)", "delta_h_kcal_per_mol": 9.7, "delta_g_kcal_per_mol": -1.4}